## Bonds broken and formed, calculated (isolated molecules, 298.15 K, bond dissociation enthalpies in kJ/mol, machine-learned potential, ±2 kJ/mol)

O=CC1CC(C(F)(F)F)OC1=O + C (methane) → CC(=O)C1CC(C(F)(F)F)OC1=O + [H][H] (hydrogen)
Broken: C-H in O=CC1CC(C(F)(F)F)OC1=O 387.2, C-H in C (methane) 438.0
Formed: C-C in CC(=O)C1CC(C(F)(F)F)OC1=O 372.9, H-H in [H][H] (hydrogen) 435.4
ΔH = 825.2 - 808.3 = 16.9 kJ/mol

C#CC1CC(C(=O)OC)CCC1=O + Br (hydrogen bromide) → COC(=O)C1CCC(=O)C(Br)C1 + C#C (acetylene)
Broken: C-C in C#CC1CC(C(=O)OC)CCC1=O 481.4, Br-H in Br (hydrogen bromide) 364.7
Formed: C-Br in COC(=O)C1CCC(=O)C(Br)C1 258.0, C-H in C#C (acetylene) 557.2
ΔH = 846.1 - 815.2 = 30.9 kJ/mol